Calculated deprotonation enthalpies of CP(CCO)c1ccc[nH]1 (isolated molecules, 298.15 K, ±0.5 kcal/mol):

{"ion_formed": "CP(CCO)c1ccc[n-]1", "atom": "N", "deprotonation_enthalpy_kcal_per_mol": 344.2}